Computed vibrations (gas phase, harmonic)

O=C(C[C@@H]1CCN[C@H]2CCC[C@@H]12)c1ccc2[nH]cnc2c1, C17H21N3O:

Vibrational wavenumbers, cm⁻¹: 16, 29, 49, 74, 92, 105, 121, 165, 182, 210, 237, 288, 294, 301, 370, 380, 386, 423, 427, 434, 452, 494, 532, 535, 583, 587, 625, 634, 647, 668, 676, 770, 776, 782, 807, 809, 811, 834, 865, 871, 881, 910, 921, 933, 935, 946, 948, 955, 964, 988, 1024, 1038, 1061, 1068, 1074, 1098, 1104, 1121, 1141, 1153, 1159, 1182, 1196, 1211, 1214, 1225, 1247, 1256, 1272, 1281, 1283, 1285, 1299, 1314, 1325, 1329, 1335, 1339, 1350, 1376, 1378, 1384, 1397, 1414, 1425, 1433, 1460, 1481, 1482, 1490, 1497, 1499, 1516, 1516, 1524, 1537, 1635, 1667, 1738, 2956, 3021, 3023, 3025, 3032, 3041, 3051, 3054, 3064, 3065, 3080, 3088, 3094, 3096, 3114, 3194, 3212, 3219, 3251, 3532, 3679
Zero-point energy: 226.5 kcal/mol
Entropy at 298.15 K (vibrations below 60 cm^-1 counted as 60): 558.5 J/(mol K)
Rotational constants (GHz): 0.951, 0.119, 0.116

O=C(C[C@@H]1CCN[C@H]2CCC[C@H]12)c1ccc2[nH]cnc2c1, C17H21N3O:

Vibrational wavenumbers, cm⁻¹: 15, 27, 52, 87, 99, 104, 131, 160, 199, 228, 239, 264, 290, 296, 346, 376, 394, 420, 427, 462, 466, 481, 493, 541, 571, 586, 615, 628, 648, 667, 691, 766, 777, 779, 797, 820, 826, 845, 876, 878, 904, 905, 915, 924, 938, 948, 949, 963, 973, 983, 1009, 1025, 1055, 1066, 1085, 1100, 1112, 1128, 1135, 1162, 1169, 1171, 1181, 1193, 1226, 1237, 1240, 1266, 1279, 1280, 1285, 1287, 1316, 1326, 1328, 1331, 1336, 1352, 1365, 1378, 1382, 1383, 1398, 1401, 1425, 1426, 1464, 1476, 1482, 1490, 1492, 1498, 1500, 1518, 1520, 1535, 1631, 1668, 1736, 2970, 2992, 3013, 3019, 3026, 3035, 3037, 3062, 3064, 3065, 3084, 3088, 3096, 3110, 3119, 3194, 3213, 3214, 3253, 3480, 3681
Zero-point energy: 226.5 kcal/mol
Entropy at 298.15 K (vibrations below 60 cm^-1 counted as 60): 556.0 J/(mol K)
Rotational constants (GHz): 0.614, 0.150, 0.145